**Isomers of C8H6F3NO2S, computed (isolated molecules, 298.15 K, ±0.011 eV)**

isomer,enthalpy above the lowest of these (eV)
O=C1N[C@@H](c2cccs2)[C@H]1OC(F)(F)F,0.044
O=C1N[C@@H](c2cccs2)[C@@H]1OC(F)(F)F,0.000